**Geometry and vibrations (calculated, isolated molecules, Å, at the energy minimum)**

COC#Cc1cc([N+](=O)[O-])c(O)c(N)n1, C8H7N3O4

22
C8H7N3O4
C -2.24 -3.13 -3.19
O -1.39 -2.01 -3.51
C -0.96 -1.38 -2.46
C -0.55 -0.79 -1.49
C -0.03 -0.07 -0.37
C 0.77 1.04 -0.56
C 1.24 1.70 0.59
N 2.08 2.87 0.41
O 2.49 3.44 1.43
O 2.33 3.24 -0.71
C 0.92 1.25 1.85
O 1.30 1.79 3.02
C 0.09 0.09 1.92
N -0.20 -0.41 3.16
N -0.37 -0.53 0.86
H -2.49 -3.59 -4.13
H -1.70 -3.83 -2.55
H -3.13 -2.78 -2.68
H 1.03 1.40 -1.54
H 1.85 2.56 2.80
H -0.97 -1.06 3.19
H -0.08 0.21 3.94

Harmonic vibrations (cm^-1): 21, 50, 53, 77, 122, 148, 155, 200, 249, 259, 340, 358, 376, 383, 422, 423, 432, 466, 468, 528, 560, 577, 656, 670, 725, 734, 762, 785, 812, 862, 897, 966, 1023, 1068, 1172, 1179, 1199, 1237, 1251, 1332, 1350, 1365, 1433, 1467, 1489, 1500, 1509, 1517, 1591, 1618, 1653, 1668, 2344, 3056, 3142, 3183, 3252, 3555, 3598, 3725
Zero-point energy: 97.2 kcal/mol
Entropy at 298.15 K (vibrations below 60 cm^-1 counted as 60): 497.4 J/(mol K)
Rotational constants (GHz): 1.072, 0.305, 0.238

COC#Cc1ccc(/N=C/c2cc(O)c(NN)cc2F)cc1, C16H14FN3O2

36
C16H14FN3O2
C 1.34 -0.91 8.37
O 0.55 -1.88 7.67
C 0.49 -1.65 6.38
C 0.41 -1.46 5.20
C 0.31 -1.25 3.79
C -0.14 -2.28 2.95
C -0.22 -2.09 1.58
C 0.10 -0.86 1.01
N 0.01 -0.72 -0.39
C -0.44 0.38 -0.85
C -0.50 0.63 -2.29
C -0.05 -0.33 -3.22
C -0.10 -0.09 -4.56
O 0.33 -0.97 -5.52
C -0.61 1.13 -5.07
N -0.67 1.30 -6.43
N -0.78 2.58 -7.00
C -1.06 2.09 -4.16
C -0.99 1.81 -2.80
F -1.43 2.77 -1.96
C 0.56 0.17 1.84
C 0.66 -0.03 3.21
H 1.29 -1.20 9.42
H 2.37 -0.95 8.02
H 0.93 0.08 8.23
H -0.40 -3.24 3.38
H -0.55 -2.89 0.93
H -0.79 1.18 -0.20
H 0.34 -1.27 -2.83
H 0.67 -1.76 -5.08
H -0.06 0.69 -6.96
H -0.23 3.24 -6.47
H -1.75 2.87 -6.96
H -1.46 3.03 -4.49
H 0.87 1.11 1.41
H 1.02 0.77 3.85

Harmonic vibrations (cm^-1): 7, 22, 28, 35, 53, 71, 94, 130, 144, 157, 164, 173, 189, 207, 227, 259, 295, 308, 326, 344, 366, 380, 416, 419, 439, 447, 465, 471, 481, 506, 534, 549, 571, 612, 637, 654, 686, 697, 717, 728, 744, 794, 838, 845, 850, 864, 898, 910, 952, 960, 966, 981, 997, 1033, 1100, 1122, 1138, 1162, 1179, 1181, 1189, 1206, 1220, 1238, 1253, 1291, 1295, 1325, 1332, 1343, 1357, 1386, 1428, 1438, 1478, 1480, 1500, 1510, 1515, 1545, 1567, 1600, 1639, 1650, 1673, 1680, 1694, 2338, 3051, 3079, 3135, 3178, 3180, 3183, 3192, 3200, 3207, 3221, 3453, 3560, 3624, 3848
Zero-point energy: 172.7 kcal/mol
Entropy at 298.15 K (vibrations below 60 cm^-1 counted as 60): 627.2 J/(mol K)
Rotational constants (GHz): 1.099, 0.074, 0.070

COC#Cc1ccsc1, C7H6OS

15
C7H6OS
C 1.75 0.51 3.04
O 1.84 1.23 1.80
C 1.00 0.81 0.89
C 0.23 0.44 0.04
C -0.65 0.00 -0.99
C -0.27 -0.86 -2.06
C -1.30 -1.14 -2.91
S -2.74 -0.36 -2.41
C -1.98 0.35 -1.06
H 0.74 0.60 3.45
H 2.47 0.96 3.70
H 1.98 -0.54 2.87
H 0.73 -1.25 -2.18
H -1.29 -1.75 -3.79
H -2.52 0.98 -0.39

Harmonic vibrations (cm^-1): 9, 74, 80, 160, 172, 358, 382, 405, 468, 470, 556, 634, 642, 694, 798, 827, 874, 901, 903, 981, 1094, 1105, 1178, 1211, 1231, 1312, 1401, 1451, 1481, 1500, 1510, 1576, 2343, 3052, 3136, 3178, 3227, 3256, 3258
Zero-point energy: 68.5 kcal/mol
Entropy at 298.15 K (vibrations below 60 cm^-1 counted as 60): 398.7 J/(mol K)
Rotational constants (GHz): 5.608, 0.536, 0.505

COC#Cc1ncnn1C#N, C6H4N4O

15
C6H4N4O
C 0.42 -1.41 3.24
O 0.85 -1.74 1.90
C 0.44 -0.90 1.01
C 0.06 -0.12 0.17
C -0.35 0.75 -0.86
N -1.07 1.84 -0.78
C -1.15 2.26 -2.07
N -0.54 1.52 -2.97
N -0.02 0.53 -2.18
C 0.71 -0.48 -2.69
N 1.34 -1.36 -3.10
H -0.66 -1.41 3.29
H 0.82 -0.44 3.52
H 0.84 -2.19 3.87
H -1.69 3.15 -2.36

Harmonic vibrations (cm^-1): 21, 52, 87, 131, 138, 150, 205, 334, 434, 441, 444, 480, 579, 608, 650, 663, 718, 917, 942, 969, 1064, 1172, 1178, 1209, 1241, 1297, 1321, 1382, 1474, 1502, 1503, 1508, 1600, 2314, 2352, 3065, 3156, 3195, 3277
Zero-point energy: 62.6 kcal/mol
Entropy at 298.15 K (vibrations below 60 cm^-1 counted as 60): 425.6 J/(mol K)
Rotational constants (GHz): 2.060, 0.652, 0.497